Calculated tautomers (gas phase, 298.15 K, from a machine-learned potential, ±0.5 kcal/mol)

| tautomer A | tautomer B | ΔH (A to B) (kcal/mol) | ΔG (A to B) (kcal/mol) |
| --- | --- | --- | --- |
| CC(=O)Nc1csc(C)n1 | C=C1NC(NC(C)=O)=CS1 | 25.2 | 25.4 |
| CC(=O)Nc1csc(C)n1 | C=C1NC(N=C(C)O)=CS1 | 35.3 | 36.2 |
| CC(=O)Nc1csc(C)n1 | CC(O)=Nc1csc(C)n1 | 6.9 | 7.8 |
| CC(=O)Nc1csc(C)n1 | C=C(O)NC1=CSC(=C)N1 | 50.5 | 51.4 |
| CC(=O)NC1NCCO1 | CC(O)=NC1NCCO1 | 9.2 | 9.9 |
| CC(=O)NC1NCCO1 | C=C(O)NC1NCCO1 | 22.3 | 23.4 |